## Effects of one substituent (computed, gas phase, 298.15 K, from a machine-learned potential, ±0.02 eV)

### Addition of methanol to the carbonyl group with CO

substituent: molecule; product; reaction enthalpy (eV)
- nitro: NC(=O)CC(=O)C[N+](=O)[O-]; COC(O)(CC(N)=O)C[N+](=O)[O-]; -0.701
- bromo: NC(=O)CC(=O)CBr; COC(O)(CBr)CC(N)=O; -0.639
- carbamoyl: NC(=O)CC(=O)CC(N)=O; COC(O)(CC(N)=O)CC(N)=O; -0.629
- fluoro: NC(=O)CC(=O)CF; COC(O)(CF)CC(N)=O; -0.569
- carboxy: NC(=O)CC(=O)CC(=O)O; COC(O)(CC(N)=O)CC(=O)O; -0.568
- mercapto: NC(=O)CC(=O)CS; COC(O)(CS)CC(N)=O; -0.555
- hydroxy: NC(=O)CC(=O)CO; COC(O)(CO)CC(N)=O; -0.517
- 4-methylphenyl: Cc1ccc(CC(=O)CC(N)=O)cc1; COC(O)(CC(N)=O)Cc1ccc(C)cc1; -0.468
- ethyl: CCCC(=O)CC(N)=O; CCCC(O)(CC(N)=O)OC; -0.465
- cyclopropyl: NC(=O)CC(=O)CC1CC1; COC(O)(CC(N)=O)CC1CC1; -0.455
- acetoxy: CC(=O)OCC(=O)CC(N)=O; COC(O)(COC(C)=O)CC(N)=O; -0.375
- trimethylsilyl: C[Si](C)(C)CC(=O)CC(N)=O; COC(O)(CC(N)=O)C[Si](C)(C)C; -0.281

### Bond dissociation enthalpy

substituent: molecule; product; bond dissociation enthalpy (eV)
- carbamoyl: NC(=O)c1ccc(Cc2ccccc2)cc1; NC(=O)c1[c]cc(Cc2ccccc2)cc1 + [H]; 4.794
- isopropyl: CC(C)c1ccc(Cc2ccccc2)cc1; CC(C)c1[c]cc(Cc2ccccc2)cc1 + [H]; 4.847
- methylthio: CSc1ccc(Cc2ccccc2)cc1; CSc1[c]cc(Cc2ccccc2)cc1 + [H]; 4.859
- H: c1ccc(Cc2ccccc2)cc1; [c]1cccc(Cc2ccccc2)c1 + [H]; 4.874
- mercapto: Sc1ccc(Cc2ccccc2)cc1; Sc1[c]cc(Cc2ccccc2)cc1 + [H]; 4.885
- acetamido: CC(=O)Nc1ccc(Cc2ccccc2)cc1; CC(=O)Nc1[c]cc(Cc2ccccc2)cc1 + [H]; 4.886
- difluoromethyl: FC(F)c1ccc(Cc2ccccc2)cc1; FC(F)c1[c]cc(Cc2ccccc2)cc1 + [H]; 4.899
- formyl: O=Cc1ccc(Cc2ccccc2)cc1; O=Cc1[c]cc(Cc2ccccc2)cc1 + [H]; 4.909
- acetoxy: CC(=O)Oc1ccc(Cc2ccccc2)cc1; CC(=O)Oc1[c]cc(Cc2ccccc2)cc1 + [H]; 4.928
- ethynyl: C#Cc1ccc(Cc2ccccc2)cc1; C#Cc1[c]cc(Cc2ccccc2)cc1 + [H]; 4.934
- cyano: N#Cc1ccc(Cc2ccccc2)cc1; N#Cc1[c]cc(Cc2ccccc2)cc1 + [H]; 4.955
- nitro: O=[N+]([O-])c1ccc(Cc2ccccc2)cc1; O=[N+]([O-])c1[c]cc(Cc2ccccc2)cc1 + [H]; 4.999

- tert-butyl: CSC1CCN(C(C)(C)C)CC1; CSC1[CH]CN(C(C)(C)C)CC1 + [H]; 4.277
- hydroxy: CSC1CCN(O)CC1; CSC1[CH]CN(O)CC1 + [H]; 4.297
- cyclopropyl: CSC1CCN(C2CC2)CC1; CSC1[CH]CN(C2CC2)CC1 + [H]; 4.300
- fluoro: CSC1CCN(F)CC1; CSC1[CH]CN(F)CC1 + [H]; 4.307
- H: CSC1CCNCC1; CSC1[CH]CNCC1 + [H]; 4.321
- methylsulfonyl: CSC1CCN(S(C)(=O)=O)CC1; CSC1[CH]CN(S(C)(=O)=O)CC1 + [H]; 4.330
- methyl: CSC1CCN(C)CC1; CSC1[CH]CN(C)CC1 + [H]; 4.362
- methylthio: CSC1CCN(SC)CC1; CSC1[CH]CN(SC)CC1 + [H]; 4.366
- bromo: CSC1CCN(Br)CC1; CSC1[CH]CN(Br)CC1 + [H]; 4.371
- trifluoromethyl: CSC1CCN(C(F)(F)F)CC1; CSC1[CH]CN(C(F)(F)F)CC1 + [H]; 4.378
- carbamoyl: CSC1CCN(C(N)=O)CC1; CSC1[CH]CN(C(N)=O)CC1 + [H]; 4.382
- ethyl: CCN1CCC(SC)CC1; CCN1C[CH]C(SC)CC1 + [H]; 4.392